**Computed reaction energies (isolated molecules, 298.15 K, ±0.03 eV)**

reaction: type, ΔH (eV), Gibbs energy of reaction (eV), log10 K
CCN=C=O + N#N ⇌ CCC(=O)N=[N+]=[N-]: reverse of the rearrangement of the acyl azide to the isocyanate, 2.313, 2.782, -47.0
CC(Cl)C(=O)N=[N+]=[N-] + Cl ⇌ CCC(=O)N=[N+]=[N-] + ClCl: reverse of the chlorination of a saturated carbon, 1.122, 1.088, -18.4
[N-]=[N+]=NC(=O)CCCl + Cl ⇌ CCC(=O)N=[N+]=[N-] + ClCl: reverse of the chlorination of a saturated carbon, 1.174, 1.158, -19.6
CC + CC(=O)N=[N+]=[N-] ⇌ CCC(=O)N=[N+]=[N-] + C: reverse of the exchange of groups with methane, -0.129, -0.084, 1.4
CCC(=O)n1ccnn1 ⇌ CCC(=O)N=[N+]=[N-] + C#C: reverse of the addition of acetylene to the azide, 2.615, 2.066, -34.9
CCC(N)=O + N#N ⇌ CCC(=O)N=[N+]=[N-] + [H][H]: reverse of the reduction of the azide with hydrogen, 3.570, 3.680, -62.2
CC(C)NC(=S)NCCBr ⇌ C=CNC(=S)NC(C)C + Br: reverse of the addition of hydrogen bromide to the C=C bond, 0.676, 0.188, -3.2
CCNC(=S)NC(C)C ⇌ C=CNC(=S)NC(C)C + [H][H]: reverse of the hydrogenation of the C=C bond, 1.194, 0.840, -14.2
C=CNC(=S)NC(C)(C)Cl + Cl ⇌ C=CNC(=S)NC(C)C + ClCl: reverse of the chlorination of a saturated carbon, 1.379, 1.322, -22.4
CC(C)NC(=S)NC(C)O ⇌ C=CNC(=S)NC(C)C + O: reverse of the addition of water to the C=C bond, 0.719, 0.208, -3.5
CC(C)NC(=S)NC(C)Br ⇌ C=CNC(=S)NC(C)C + Br: reverse of the addition of hydrogen bromide to the C=C bond, 0.833, 0.345, -5.8
C=CNC(=S)NC(C)CCl + Cl ⇌ C=CNC(=S)NC(C)C + ClCl: reverse of the chlorination of a saturated carbon, 1.281, 1.246, -21.1
CC(C)NC(=S)NC1CC=CCC1 ⇌ C=CNC(=S)NC(C)C + C=CC=C: reverse of the Diels-Alder reaction with 1,3-butadiene, 1.677, 1.016, -17.2
CC(C)NC(=S)NCCCl ⇌ C=CNC(=S)NC(C)C + Cl: reverse of the addition of hydrogen chloride to the C=C bond, 0.576, 0.097, -1.6
ClC1(C2CCN=N2)CCC1 + Cl ⇌ C1CC(C2CCN=N2)C1 + ClCl: reverse of the chlorination of a saturated carbon, 1.438, 1.387, -23.4
CCCCC1CCN=N1 ⇌ C1CC(C2CCN=N2)C1 + [H][H]: reverse of the opening of the four-membered ring with hydrogen, 1.464, 1.168, -19.7
CCC(C)C1CCN=N1 ⇌ C1CC(C2CCN=N2)C1 + [H][H]: reverse of the opening of the four-membered ring with hydrogen, 1.499, 1.181, -20.0
ClC1CC(C2CCN=N2)C1 + Cl ⇌ C1CC(C2CCN=N2)C1 + ClCl: reverse of the chlorination of a saturated carbon, 1.379, 1.354, -22.9
NC1CCC(N)C(Cl)C1 + Cl ⇌ NC1CCC(N)CC1 + ClCl: reverse of the chlorination of a saturated carbon, 1.415, 1.406, -23.8
NC1CCC(N)(Cl)CC1 + Cl ⇌ NC1CCC(N)CC1 + ClCl: reverse of the chlorination of a saturated carbon, 1.635, 1.611, -27.2